**Calculated bonds broken and formed (gas phase, 298.15 K, bond dissociation enthalpies in kJ/mol, ±1.9 kJ/mol)**

C#CCOCCO + methane (C) -> C#CCOCC + methanol (CO); broken C-C in C#CCOCCO 359.5, C-H in methane (C) 438.0; formed C-C in C#CCOCC 368.8, C-H in methanol (CO) 401.6; ΔH 797.5 - 770.4 = 27.1 kJ/mol

C#CCOCCl + hydrogen sulfide (S) -> mercaptoacetylene (C#CS) + COCCl; broken C-C in C#CCOCCl 507.2, S-H in hydrogen sulfide (S) 380.5; formed C-S in mercaptoacetylene (C#CS) 449.8, C-H in COCCl 411.1; ΔH 887.7 - 860.9 = 26.8 kJ/mol